Computed proton affinities (isolated molecules, 298.15 K, ±0.5 kcal/mol)

**CC(=O)C1CCN(S(C)(=O)=O)C1**

| ion formed | atom | proton affinity (kcal/mol) |
| --- | --- | --- |
| CC(=[OH+])C1CCN(S(C)(=O)=O)C1 | O | 212.2 |
| CC(=O)C1CCN(S(C)(=O)=[OH+])C1 | O | 212.0 |

**C#CCSCS(C)(=O)=O**

| ion formed | atom | proton affinity (kcal/mol) |
| --- | --- | --- |
| C#CCSCS(C)(=O)=[OH+] | O | 197.0 |
| C#CC[SH+]CS(C)(=O)=O | S | 191.1 |

**COC(C)Cl**

| ion formed | atom | proton affinity (kcal/mol) |
| --- | --- | --- |
| C[OH+]C(C)Cl | O | 183.9 |

**CC1CCCNCNC1**

| ion formed | atom | proton affinity (kcal/mol) |
| --- | --- | --- |
| CC1CCC[NH2+]CNC1 | N | 231.3 |
| CC1CCCNC[NH2+]C1 | N | 231.2 |

**CCc1cc(F)on1**

| ion formed | atom | proton affinity (kcal/mol) |
| --- | --- | --- |
| CCc1cc(F)o[nH+]1 | N | 204.1 |

**C=Cc1nc2ccc(C#N)cc2[nH]1**

| ion formed | atom | proton affinity (kcal/mol) |
| --- | --- | --- |
| C=Cc1[nH]c2cc(C#N)ccc2[nH+]1 | N | 221.1 |
| C=Cc1nc2ccc(C#[NH+])cc2[nH]1 | N | 201.0 |